## Conformers of CN(C)[C@@H]1CC[C@H](C(=O)O)C[C@H]1C(C)(C)C, calculated (isolated molecules, atoms numbered as in the SMILES, hydrogens last, machine-learned potential, ±0.4 kJ/mol)

conformer,shape,relative energy (kJ/mol)
1,C1-N2-C4-C5 -75°; C6-C7-C8-O9 9°; C7-C8-O10-H29 -178°; C11-C12-C13-C14 -157°; N2 on C4 equatorial; C8 on C7 axial; C13 on C12 equatorial,0.0
2,C1-N2-C4-C5 -74°; C6-C7-C8-O9 -128°; C7-C8-O10-H29 178°; C11-C12-C13-C14 -39°; N2 on C4 equatorial; C8 on C7 axial; C13 on C12 equatorial,0.2